**Calculated bonds broken and formed (gas phase, 298.15 K, bond dissociation enthalpies in kcal/mol, from a machine-learned potential, ±0.6 kcal/mol)**

CC(C)(C)COC(=O)NC[N+](=O)[O-] + CCl -> COC(=O)NC[N+](=O)[O-] + CC(C)(C)CCl: ΔH 1.2 kcal/mol
  broken: O-C in CC(C)(C)COC(=O)NC[N+](=O)[O-] 94.2, C-Cl in CCl 83.6
  formed: O-C in COC(=O)NC[N+](=O)[O-] 90.5, C-Cl in CC(C)(C)CCl 86.1